## Isomers of C8H17NOSi, computed (isolated molecules, 298.15 K, ±0.5 kcal/mol)

isomer	enthalpy above the lowest of these (kcal/mol)
CC(=O)C[C@H]1C[N@]1[Si](C)(C)C	2.8
C=C[C@H](OC(C)=N)[Si](C)(C)C	13.2
CC(=O)N[C@H]1C[C@@H]1[Si](C)(C)C	0.0
C=C(N)CO/C=C/[Si](C)(C)C	21.3